Reaction enthalpies from bond strengths (calculated, gas phase, 298.15 K, bond dissociation enthalpies in kJ/mol, ±1.9 kJ/mol)

CC(C=O)CCl + OO (hydrogen peroxide) → CO (methanol) + O=CC(O)CCl
Broken: C-C in CC(C=O)CCl 341, O-O in OO (hydrogen peroxide) 210
Formed: C-O in CO (methanol) 384, C-O in O=CC(O)CCl 369
ΔH = 551 - 753 = -202 kJ/mol